Reaction energies (computed, isolated molecules, 298.15 K, ±0.03 eV):

reaction	heat of reaction (eV)
NC(=O)c1cc2cccc(C(=O)OCCl)c2[nH]1 + Cl (hydrogen chloride) -> COC(=O)c1cccc2cc(C(N)=O)[nH]c12 + ClCl (chlorine)	1.216
CC1(CN)CCCN1 + NC=O (formamide) -> NCC1(C(N)=O)CCCN1 + C (methane)	-0.527
N (ammonia) + NCC1(C(=O)O)CCCN1 -> NCC1(C(N)=O)CCCN1 + O (water)	-0.106
CC(Br)C(CN)N=C=O -> C=CC(CN)N=C=O + Br (hydrogen bromide)	0.876
C=CC(N=C=O)C(N)Cl + Cl (hydrogen chloride) -> C=CC(CN)N=C=O + ClCl (chlorine)	1.514